Calculated electron affinities of radicals (gas phase, 298.15 K, machine-learned potential, ±3 kJ/mol)

| radical | anion | electron affinity (kJ/mol) |
| --- | --- | --- |
| [NH]c1ccc2ccc(-c3ccccc3)nc2c1 | [NH-]c1ccc2ccc(-c3ccccc3)nc2c1 | 210.5 |
| [O]C(=O)c1ccc2cc(Cl)oc2c1 | O=C([O-])c1ccc2cc(Cl)oc2c1 | 362.8 |
| [C]#CC(C)=Cc1ccco1 | [C-]#CC(C)=Cc1ccco1 | 298.3 |
| [CH2]S(=O)COC(=O)Cc1ccc(N)cc1 | [CH2-]S(=O)COC(=O)Cc1ccc(N)cc1 | 194.8 |
| CS(=O)[CH]OC(=O)Cc1ccc(N)cc1 | CS(=O)[CH-]OC(=O)Cc1ccc(N)cc1 | 184.8 |
| CS(=O)COC(=O)[CH]c1ccc(N)cc1 | CS(=O)COC(=O)[CH-]c1ccc(N)cc1 | 218.3 |
| CS(=O)COC(=O)Cc1ccc([NH])cc1 | CS(=O)COC(=O)Cc1ccc([NH-])cc1 | 208.9 |